**Electron affinities of radicals, calculated (isolated molecules, 298.15 K, ±0.02 eV)**

radical: anion; electron affinity (eV)
C=CC(=C)C[NH]: C=CC(=C)C[NH-]; 0.957
O=C1[C](O)CCC1CO: O=C1[C-](O)CCC1CO; 1.788
O=C1[C](CO)CCC1O: O=C1[C-](CO)CCC1O; 2.361
[O]CC1CCC(O)C1=O: O=C1C(O)CCC1C[O-]; 2.507
[O]C1CCC(CO)C1=O: O=C1C([O-])CCC1CO; 2.599
O=C(F)[CH]B(O)O: O=C(F)[CH-]B(O)O; 2.965
[O]B(O)CC(=O)F: O=C(F)CB([O-])O; 3.530